Calculated conformers (isolated molecules, atoms numbered as in the SMILES, hydrogens last, machine-learned potential, ±0.004 eV)

**OCCC1OCCO1**

conformer: shape | relative energy (eV)
1: H9-O1-C2-C3 52°; O1-C2-C3-C4 -76°; C2-C3-C4-O5 48°; hydrogen bond O1-H···O5 2.02 Å | 0.000
2: H9-O1-C2-C3 -48°; O1-C2-C3-C4 73°; C2-C3-C4-O5 -60°; hydrogen bond O1-H···O5 2.03 Å | 0.013
3: H9-O1-C2-C3 175°; O1-C2-C3-C4 -65°; C2-C3-C4-O5 -64° | 0.079
4: H9-O1-C2-C3 -68°; O1-C2-C3-C4 -64°; C2-C3-C4-O5 -67° | 0.097
5: H9-O1-C2-C3 -179°; O1-C2-C3-C4 177°; C2-C3-C4-O5 56° | 0.110

**CC(C)c1nnnn1C**

conformer: shape; relative energy (eV)
1: C1-C2-C4-N5 -94°; 0.000
2: C1-C2-C4-N5 126°; 0.048

**CC(C)[C@H]1C[C@@H]1c1ccc(F)cc1**

conformer: shape | relative energy (eV)
1: C1-C2-C4-C5 84°; C5-C6-C7-C8 -127° | 0.000
2: C1-C2-C4-C5 -152°; C5-C6-C7-C8 -126° | 0.064
3: C1-C2-C4-C5 -46°; C5-C6-C7-C8 -129° | 0.076

**C[P@](CO)c1cccc2cccc(F)c12**

1: C1-P2-C3-O4 -51°; P2-C3-O4-H21 -57°; C1-P2-C5-C6 -4° | 0.000
2: C1-P2-C3-O4 77°; P2-C3-O4-H21 61°; C1-P2-C5-C6 -8° | 0.054
3: C1-P2-C3-O4 -174°; P2-C3-O4-H21 -46°; C1-P2-C5-C6 1° | 0.118
4: C1-P2-C3-O4 68°; P2-C3-O4-H21 173°; C1-P2-C5-C6 -8° | 0.130

**O=C(COc1ccccc1)NCF**

1: O1-C2-C3-O4 -162°; C2-C3-O4-C5 78°; C3-O4-C5-C6 172°; O1-C2-N11-C12 10°; C2-N11-C12-F13 88° | 0.000
2: O1-C2-C3-O4 -165°; C2-C3-O4-C5 79°; C3-O4-C5-C6 173°; O1-C2-N11-C12 -5°; C2-N11-C12-F13 -94° | 0.001
3: O1-C2-C3-O4 -179°; C2-C3-O4-C5 -179°; C3-O4-C5-C6 179°; O1-C2-N11-C12 6°; C2-N11-C12-F13 92° | 0.004

**C=Cc1csc(S)n1**

1: C1-C2-C3-C4 179°; S5-C6-S7-H13 -180° | 0.000
2: C1-C2-C3-C4 179°; S5-C6-S7-H13 0° | 0.014
3: C1-C2-C3-C4 0°; S5-C6-S7-H13 179° | 0.071
4: C1-C2-C3-C4 1°; S5-C6-S7-H13 1° | 0.087